## Isomers of C8H10ClF3O2 (calculated, gas phase, 298.15 K, ±0.2 kcal/mol)

isomer: relative enthalpy (kcal/mol)
O=C[C@H]1CCCC[C@@]1(Cl)OC(F)(F)F: 0.7
O=C[C@H]1CCCC[C@]1(Cl)OC(F)(F)F: 0.0